**Conformers of O=S(=O)(NC1CCCC1)[C@H]1COC[C@H]2CCCC[C@]21CCO (computed, gas phase, atoms numbered as in the SMILES, hydrogens last, from a machine-learned potential, ±0.4 kJ/mol)**

conformer: shape, relative energy (kJ/mol)
- 1: O1-S2-N4-C5 126°; S2-N4-C5-C6 -75°; O1-S2-C10-C11 176°; C18-C19-C20-C21 159°; C19-C20-C21-O22 56°, 0.00
- 2: O1-S2-N4-C5 133°; S2-N4-C5-C6 -80°; O1-S2-C10-C11 163°; C18-C19-C20-C21 177°; C19-C20-C21-O22 177°, 3.12
- 3: O1-S2-N4-C5 151°; S2-N4-C5-C6 -77°; O1-S2-C10-C11 -90°; C18-C19-C20-C21 -175°; C19-C20-C21-O22 96°, 3.99
- 4: O1-S2-N4-C5 -19°; S2-N4-C5-C6 -164°; O1-S2-C10-C11 -52°; C18-C19-C20-C21 52°; C19-C20-C21-O22 167°, 7.78